# Computed reaction enthalpies from bond strengths (isolated molecules, 298.15 K, bond dissociation enthalpies in kJ/mol, ±2 kJ/mol)

O=[N+]([O-])CC(Cl)CF + Cl → FCC(Cl)CCl + O=[NH+][O-]; broken C-N in O=[N+]([O-])CC(Cl)CF 250, Cl-H in Cl 431; formed C-Cl in FCC(Cl)CCl 352, N-H in O=[NH+][O-] 294; ΔH 681 - 646 = 35 kJ/mol

O=[N+]([O-])c1ccc(CCCl)cc1 + C → Cc1ccc([N+](=O)[O-])cc1 + CCCl; broken C-C in O=[N+]([O-])c1ccc(CCCl)cc1 431, C-H in C 438; formed C-C in Cc1ccc([N+](=O)[O-])cc1 437, C-H in CCCl 425; ΔH 869 - 862 = 7 kJ/mol

OC(Cl)CCl + F → OC(F)CCl + Cl; broken C-Cl in OC(Cl)CCl 339, F-H in F 570; formed C-F in OC(F)CCl 483, Cl-H in Cl 431; ΔH 909 - 914 = -5 kJ/mol

OCC(Cl)Cc1ccccc1 + OO → OCC(Cl)CO + Oc1ccccc1; broken C-C in OCC(Cl)Cc1ccccc1 431, O-O in OO 210; formed C-O in OCC(Cl)CO 393, C-O in Oc1ccccc1 466; ΔH 641 - 859 = -218 kJ/mol